**Heats of reaction (calculated, isolated molecules, 298.15 K, from a machine-learned potential, ±0.04 eV)**

reaction	type	ΔH (eV)
CC(=O)NC=CC=Nc1ccc(Cl)cc1 + O → CC(=O)O + NC=CC=Nc1ccc(Cl)cc1	hydrolysis of the C(=O)-N bond	0.029